## Calculated conformers (isolated molecules, atoms numbered as in the SMILES, hydrogens last, from a machine-learned potential, ±0.004 eV)

### CO[C@]1([Si](C)(C)C)CCN(C)[C@H](Cl)[C@@H](O)C1

conformer	shape	energy above the lowest (eV)
1	C1-O2-C3-Si4 62°; O2-C3-Si4-C5 155°; C12-C14-O15-H38 -62°	0.000
2	C1-O2-C3-Si4 -176°; O2-C3-Si4-C5 -65°; C12-C14-O15-H38 -65°	0.083
3	C1-O2-C3-Si4 166°; O2-C3-Si4-C5 -178°; C12-C14-O15-H38 43°	0.153
4	C1-O2-C3-Si4 -51°; O2-C3-Si4-C5 -47°; C12-C14-O15-H38 -67°	0.161
5	C1-O2-C3-Si4 -176°; O2-C3-Si4-C5 173°; C12-C14-O15-H38 76°	0.185

### C=C[C@H](S/C=C\CC#N)c1ccc(C#N)cc1

conformer	shape	energy above the lowest (eV)
1	C1-C2-C3-S4 126°; C2-C3-S4-C5 172°; C3-S4-C5-C6 145°; C5-C6-C7-C8 -138°; C2-C3-C10-C11 -105°	0.000
2	C1-C2-C3-S4 -115°; C2-C3-S4-C5 60°; C3-S4-C5-C6 -159°; C5-C6-C7-C8 145°; C2-C3-C10-C11 59°	0.000
3	C1-C2-C3-S4 6°; C2-C3-S4-C5 69°; C3-S4-C5-C6 -155°; C5-C6-C7-C8 79°; C2-C3-C10-C11 -137°	0.024
4	C1-C2-C3-S4 -116°; C2-C3-S4-C5 -66°; C3-S4-C5-C6 -107°; C5-C6-C7-C8 126°; C2-C3-C10-C11 27°	0.040

### CC#CCP(=O)(OC)OC

conformer	shape	energy above the lowest (eV)
1	C3-C4-P5-O6 -65°; C4-P5-O7-C8 -100°; C4-P5-O9-C10 173°	0.000
2	C3-C4-P5-O6 176°; C4-P5-O7-C8 -175°; C4-P5-O9-C10 91°	0.037
3	C3-C4-P5-O6 56°; C4-P5-O7-C8 -99°; C4-P5-O9-C10 169°	0.058
4	C3-C4-P5-O6 65°; C4-P5-O7-C8 -98°; C4-P5-O9-C10 100°	0.083
5	C3-C4-P5-O6 180°; C4-P5-O7-C8 -81°; C4-P5-O9-C10 81°	0.090

### NS(=O)(=O)c1ccnc(C(F)F)c1NC(=O)c1ccc[nH]1

conformer	shape	energy above the lowest (eV)
1	H22-N1-S2-O3 -39°; N1-S2-C5-C6 -93°; N8-C9-C10-F11 119°; C9-C13-N14-C15 123°; C13-N14-C15-O16 4°; hydrogen bond N1-H···O16 1.88 Å	0.000
2	H22-N1-S2-O3 168°; N1-S2-C5-C6 -87°; N8-C9-C10-F11 118°; C9-C13-N14-C15 125°; C13-N14-C15-O16 4°; hydrogen bond N1-H···O16 1.96 Å	0.065
3	H22-N1-S2-O3 7°; N1-S2-C5-C6 -17°; N8-C9-C10-F11 25°; C9-C13-N14-C15 -50°; C13-N14-C15-O16 4°; hydrogen bond N14-H···O4 2.07 Å	0.231
4	H22-N1-S2-O3 98°; N1-S2-C5-C6 -129°; N8-C9-C10-F11 23°; C9-C13-N14-C15 -52°; C13-N14-C15-O16 3°	0.253
5	H22-N1-S2-O3 16°; N1-S2-C5-C6 -45°; N8-C9-C10-F11 126°; C9-C13-N14-C15 -125°; C13-N14-C15-O16 -7°	0.333

### C=C[C@H](OC(=O)Cc1cccs1)[N+](=O)[O-]

conformer	shape	energy above the lowest (eV)
1	C1-C2-C3-O4 -6°; C2-C3-O4-C5 165°; C3-O4-C5-O6 -3°; O4-C5-C7-C8 46°; C5-C7-C8-C9 -106°	0.000
2	C1-C2-C3-O4 0°; C2-C3-O4-C5 170°; C3-O4-C5-O6 -4°; O4-C5-C7-C8 -36°; C5-C7-C8-C9 -74°	0.028
3	C1-C2-C3-O4 -1°; C2-C3-O4-C5 170°; C3-O4-C5-O6 -6°; O4-C5-C7-C8 -73°; C5-C7-C8-C9 -83°	0.030
4	C1-C2-C3-O4 -134°; C2-C3-O4-C5 170°; C3-O4-C5-O6 -1°; O4-C5-C7-C8 58°; C5-C7-C8-C9 -107°	0.040
5	C1-C2-C3-O4 -135°; C2-C3-O4-C5 169°; C3-O4-C5-O6 -3°; O4-C5-C7-C8 44°; C5-C7-C8-C9 -109°	0.044

### CC(C)(C)C[C@H](C(=O)NCN)C1CC1

conformer	shape	energy above the lowest (eV)
1	C1-C2-C5-C6 -66°; C2-C5-C6-C7 -79°; C5-C6-C7-O8 -42°; C6-C7-N9-C10 177°; C7-N9-C10-N11 -69°	0.000
2	C1-C2-C5-C6 -63°; C2-C5-C6-C7 -78°; C5-C6-C7-O8 -45°; C6-C7-N9-C10 -176°; C7-N9-C10-N11 75°	0.022
3	C1-C2-C5-C6 57°; C2-C5-C6-C7 -79°; C5-C6-C7-O8 -44°; C6-C7-N9-C10 179°; C7-N9-C10-N11 -153°	0.095
4	C1-C2-C5-C6 56°; C2-C5-C6-C7 -84°; C5-C6-C7-O8 -37°; C6-C7-N9-C10 -175°; C7-N9-C10-N11 76°	0.107